Calculated bond dissociation enthalpies (isolated molecules, 298.15 K, some bonds left out, machine-learned potential, ±0.6 kcal/mol)

COC(=O)c1cccc(OCN)c1:

| bond | radicals formed | bond dissociation enthalpy (kcal/mol) |
| --- | --- | --- |
| C-H | COC(=O)c1[c]ccc(OCN)c1 + [H] (hydrogen atom) | 114.6 |
| C-H | COC(=O)c1[c]c(OCN)ccc1 + [H] (hydrogen atom) | 113.5 |
| C-H | COC(=O)c1c[c]cc(OCN)c1 + [H] (hydrogen atom) | 112.8 |
| C-H | COC(=O)c1cc[c]c(OCN)c1 + [H] (hydrogen atom) | 112.4 |
| C-C | CO[C]=O + NCOc1c[c]ccc1 | 107.9 |
| N-H | COC(=O)c1cccc(OC[NH])c1 + [H] (hydrogen atom) | 103.1 |
| C-O | COC(=O)c1c[c]ccc1 + NC[O] | 101.9 |
| C-O | C[O] (methoxy radical) + NCOc1cccc([C]=O)c1 | 100.5 |
| C-H | [CH2]OC(=O)c1cccc(OCN)c1 + [H] (hydrogen atom) | 99.1 |
| C-H | COC(=O)c1cccc(O[CH]N)c1 + [H] (hydrogen atom) | 96.0 |
| C-N | [CH2]Oc1cccc(C(=O)OC)c1 + [NH2] (amino radical) | 89.7 |
| C-O | [CH3] (methyl radical) + NCOc1cccc(C([O])=O)c1 | 87.6 |
| C-O | COC(=O)c1cccc([O])c1 + [CH2]N | 66.6 |

COC(=O)c1cccc(OCS(C)(=O)=O)c1:

| bond | radicals formed | bond dissociation enthalpy (kcal/mol) |
| --- | --- | --- |
| C-H | COC(=O)c1[c]ccc(OCS(C)(=O)=O)c1 + [H] (hydrogen atom) | 114.7 |
| C-H | COC(=O)c1[c]c(OCS(C)(=O)=O)ccc1 + [H] (hydrogen atom) | 113.8 |
| C-H | COC(=O)c1c[c]cc(OCS(C)(=O)=O)c1 + [H] (hydrogen atom) | 113.1 |
| C-H | COC(=O)c1cc[c]c(OCS(C)(=O)=O)c1 + [H] (hydrogen atom) | 113.1 |
| C-C | CO[C]=O + CS(=O)(=O)COc1c[c]ccc1 | 107.7 |
| C-H | [CH2]S(=O)(=O)COc1cccc(C(=O)OC)c1 + [H] (hydrogen atom) | 104.9 |
| C-O | COC(=O)c1c[c]ccc1 + CS(=O)(=O)C[O] | 102.1 |
| C-O | C[O] (methoxy radical) + CS(=O)(=O)COc1cccc([C]=O)c1 | 100.9 |
| C-H | [CH2]OC(=O)c1cccc(OCS(C)(=O)=O)c1 + [H] (hydrogen atom) | 99.2 |
| C-H | COC(=O)c1cccc(O[CH]S(C)(=O)=O)c1 + [H] (hydrogen atom) | 96.6 |
| C-O | [CH3] (methyl radical) + CS(=O)(=O)COc1cccc(C([O])=O)c1 | 87.9 |
| C-S | COC(=O)c1cccc(OC[S](=O)=O)c1 + [CH3] (methyl radical) | 71.9 |
| C-O | COC(=O)c1cccc([O])c1 + [CH2]S(C)(=O)=O | 66.6 |
| C-S | [CH2]Oc1cccc(C(=O)OC)c1 + C[S](=O)=O | 65.8 |

COC(=O)c1cccc(OCSC)c1:

| bond | radicals formed | bond dissociation enthalpy (kcal/mol) |
| --- | --- | --- |
| C-H | COC(=O)c1[c]ccc(OCSC)c1 + [H] (hydrogen atom) | 114.6 |
| C-H | COC(=O)c1cc[c]c(OCSC)c1 + [H] (hydrogen atom) | 114.0 |
| C-H | COC(=O)c1[c]c(OCSC)ccc1 + [H] (hydrogen atom) | 112.9 |
| C-H | COC(=O)c1c[c]cc(OCSC)c1 + [H] (hydrogen atom) | 112.9 |
| C-C | CO[C]=O + CSCOc1c[c]ccc1 | 107.8 |
| C-O | C[O] (methoxy radical) + CSCOc1cccc([C]=O)c1 | 100.5 |
| C-O | COC(=O)c1c[c]ccc1 + CSC[O] | 100.0 |
| C-H | [CH2]OC(=O)c1cccc(OCSC)c1 + [H] (hydrogen atom) | 99.1 |
| C-H | [CH2]SCOc1cccc(C(=O)OC)c1 + [H] (hydrogen atom) | 94.9 |
| C-H | COC(=O)c1cccc(O[CH]SC)c1 + [H] (hydrogen atom) | 93.5 |
| C-O | [CH3] (methyl radical) + CSCOc1cccc(C([O])=O)c1 | 87.5 |
| C-S | COC(=O)c1cccc(OC[S])c1 + [CH3] (methyl radical) | 74.2 |
| C-S | [CH2]Oc1cccc(C(=O)OC)c1 + C[S] | 71.4 |
| C-O | COC(=O)c1cccc([O])c1 + [CH2]SC | 60.6 |

COC(=O)c1cccc(OC[N+](=O)[O-])c1:

| bond | radicals formed | bond dissociation enthalpy (kcal/mol) |
| --- | --- | --- |
| C-H | COC(=O)c1cc[c]c(OC[N+](=O)[O-])c1 + [H] (hydrogen atom) | 115.2 |
| C-H | COC(=O)c1[c]ccc(OC[N+](=O)[O-])c1 + [H] (hydrogen atom) | 114.8 |
| C-H | COC(=O)c1[c]c(OC[N+](=O)[O-])ccc1 + [H] (hydrogen atom) | 113.5 |
| C-H | COC(=O)c1c[c]cc(OC[N+](=O)[O-])c1 + [H] (hydrogen atom) | 113.3 |
| C-C | CO[C]=O + O=[N+]([O-])COc1c[c]ccc1 | 107.9 |
| C-O | COC(=O)c1c[c]ccc1 + [O]C[N+](=O)[O-] | 101.3 |
| C-O | C[O] (methoxy radical) + O=[C]c1cccc(OC[N+](=O)[O-])c1 | 101.1 |
| C-H | COC(=O)c1cccc(O[CH][N+](=O)[O-])c1 + [H] (hydrogen atom) | 94.7 |
| C-O | [CH3] (methyl radical) + [O]C(=O)c1cccc(OC[N+](=O)[O-])c1 | 88.5 |
| C-O | COC(=O)c1cccc([O])c1 + [CH2][N+](=O)[O-] | 66.5 |
| C-N | [CH2]Oc1cccc(C(=O)OC)c1 + O=[N+][O-] | 57.5 |